**Computed reaction enthalpies from bond strengths (isolated molecules, 298.15 K, bond dissociation enthalpies in kJ/mol, machine-learned potential, ±2 kJ/mol)**

CC(=O)CCC(O)=CC(F)(F)F + chloromethane (CCl) -> CCCC(O)=CC(F)(F)F + acetyl chloride (CC(=O)Cl); broken C-C in CC(=O)CCC(O)=CC(F)(F)F 360.3, C-Cl in chloromethane (CCl) 349.7; formed C-C in CCCC(O)=CC(F)(F)F 377.7, C-Cl in acetyl chloride (CC(=O)Cl) 352.4; ΔH 710.0 - 730.1 = -20.1 kJ/mol